## Computed tautomers (gas phase, 298.15 K, ±2 kJ/mol)

tautomer A: tautomer B; ΔH (A to B) (kJ/mol); ΔG (A to B) (kJ/mol)
CC(C)C=NOC(=O)CCC(=O)O: CC(C)C=NOC(O)=CC=C(O)O; 174; 176
CC(C)C=NOC(=O)CCC(=O)O: CC(C)C=NOC(O)=CCC(=O)O; 93; 92
CC(C)C=NOC(=O)CCC(=O)O: CC(C)C=NOC(=O)CC=C(O)O; 93; 95
CC(C)CC(=O)ON=COc1ccccc1: CC(C)C=C(O)ON=COc1ccccc1; 98; 95
CC(C)CC(=O)ON=CS(C)(=O)=O: CC(C)C=C(O)ON=CS(C)(=O)=O; 99; 99